Vibrations of C#CN(O)[C@]1(NC(C)=O)[C@H](P(C)C)C[C@H]2COCN[C@]2(C=C)[C@@H]1Cl, C16H25ClN3O3P, calculated (gas phase, harmonic):

Frequencies (harmonic, cm-1): 46, 49, 61, 71, 76, 80, 93, 103, 113, 116, 137, 139, 175, 187, 199, 206, 225, 235, 244, 246, 262, 267, 272, 287, 290, 308, 326, 329, 354, 364, 380, 391, 422, 469, 478, 495, 504, 529, 534, 554, 563, 577, 606, 610, 641, 654, 681, 684, 697, 701, 722, 740, 781, 795, 821, 836, 840, 876, 891, 922, 935, 946, 954, 968, 969, 985, 990, 1002, 1007, 1030, 1041, 1058, 1072, 1080, 1097, 1108, 1124, 1132, 1142, 1160, 1186, 1198, 1232, 1236, 1264, 1269, 1276, 1304, 1307, 1313, 1319, 1332, 1333, 1346, 1369, 1383, 1390, 1398, 1404, 1405, 1422, 1435, 1464, 1469, 1478, 1478, 1484, 1494, 1500, 1502, 1506, 1514, 1559, 1674, 1764, 2186, 2980, 3025, 3036, 3037, 3046, 3046, 3048, 3093, 3099, 3109, 3112, 3116, 3118, 3119, 3128, 3137, 3145, 3155, 3171, 3185, 3240, 3467, 3520, 3599, 3778
Zero-point energy: 252.7 kcal/mol
Entropy at 298.15 K (vibrations below 60 cm^-1 counted as 60): 705.1 J/(mol K)
Rotational constants (GHz): 0.286, 0.207, 0.175